Bonds broken and formed (calculated, isolated molecules, 298.15 K, bond dissociation enthalpies in kcal/mol, from a machine-learned potential, ±0.5 kcal/mol)

C=CCOC(=O)CC(C)C + OO -> C=CCOC(=O)CC(C)O + CO; broken C-C in C=CCOC(=O)CC(C)C 89.3, O-O in OO 50.1; formed C-O in C=CCOC(=O)CC(C)O 98.5, C-O in CO 91.8; ΔH 139.4 - 190.3 = -50.9 kcal/mol

C=CCOC(=O)CC1CO1 + ClCl -> O=C(CC1CO1)OCCl + C=CCl; broken C-C in C=CCOC(=O)CC1CO1 99.5, Cl-Cl in ClCl 57.8; formed C-Cl in O=C(CC1CO1)OCCl 82.5, C-Cl in C=CCl 94.6; ΔH 157.3 - 177.1 = -19.8 kcal/mol

C=CCOC(=O)CCC + BrBr -> CBr + C=CCOC(=O)CCBr; broken C-C in C=CCOC(=O)CCC 89.7, Br-Br in BrBr 46.0; formed C-Br in CBr 70.2, C-Br in C=CCOC(=O)CCBr 70.5; ΔH 135.7 - 140.7 = -5.0 kcal/mol